# Reaction energies, calculated (isolated molecules, 298.15 K, ±0.6 kcal/mol)

reaction	type	heat of reaction (kcal/mol)	Gibbs energy of reaction (kcal/mol)
C=CC(CC#CC)N=O + hydrogen bromide, Br -> CC#CCC(CCBr)N=O	addition of hydrogen bromide to the C=C bond	-17.8	-6.3